**Reaction enthalpies from bond strengths (calculated, isolated molecules, 298.15 K, bond dissociation enthalpies in kJ/mol, ±2 kJ/mol)**

N#CCCC(=O)OP(=O)(O)O + Cl → N#CCC(Cl)C(=O)OP(=O)(O)O + [H][H]: ΔH 91.0 kJ/mol
  broken: C-H in N#CCCC(=O)OP(=O)(O)O 400.9, Cl-H in Cl 431.1
  formed: C-Cl in N#CCC(Cl)C(=O)OP(=O)(O)O 305.6, H-H in [H][H] 435.4

C=CCCCCCC(=O)O + O → O=C(O)CCCO + C=CCC: ΔH 46.4 kJ/mol
  broken: C-C in C=CCCCCCC(=O)O 374.1, O-H in O 496.4
  formed: C-O in O=C(O)CCCO 399.0, C-H in C=CCC 425.1

Cc1cc(Br)no1 + N → NBr + Cc1ccno1: ΔH 90.6 kJ/mol
  broken: Br-C in Cc1cc(Br)no1 347.6, N-H in N 448.6
  formed: Br-N in NBr 217.8, C-H in Cc1ccno1 487.8

CC(=O)OCNc1cccc(C(N)=O)c1 + C → COCNc1cccc(C(N)=O)c1 + CC=O: ΔH 137.3 kJ/mol
  broken: O-C in CC(=O)OCNc1cccc(C(N)=O)c1 427.4, C-H in C 438.0
  formed: O-C in COCNc1cccc(C(N)=O)c1 355.2, C-H in CC=O 372.9